Bond lengths and angles, calculated (gas phase, atoms numbered as in the SMILES, hydrogens last)

NCOC[N+](=O)[O-]

bond,length (Å)
N1-C2,1.412
C2-O3,1.451
O3-C4,1.359
C4-N5,1.531
N5=O6,1.220
N5-O7,1.215

angle,value (degrees)
N1-C2-O3,111.1
C2-O3-C4,113.8
O3-C4-N5,112.9
C4-N5-O6,114.7
C4-N5-O7,118.9
O6-N5-O7,126.4

C=C[C@H](OC/C=C\S)C(=O)O

bond,length (Å)
C1=C2,1.330
C2-C3,1.503
C3-O4,1.416
O4-C5,1.431
C5-C6,1.494
C6=C7,1.336
C7-S8,1.758
C3-C9,1.530
C9=O10,1.198
C9-O11,1.336

angle,value (degrees)
C1-C2-C3,123.8
C2-C3-O4,113.0
C2-C3-C9,109.6
O4-C3-C9,108.6
C3-O4-C5,113.1
O4-C5-C6,111.5
C5-C6-C7,124.8
C6-C7-S8,123.8
C3-C9-O10,122.0
C3-C9-O11,115.0
O10-C9-O11,123.0

CC(C)/C=C/[C@H](C=O)c1ccc(N)cc1

bond,length (Å)
C1-C2,1.527
C2-C3,1.527
C2-C4,1.499
C4=C5,1.332
C5-C6,1.504
C6-C7,1.518
C7=O8,1.206
C6-C9,1.510
C9:C10,1.391
C10:C11,1.390
C11:C12,1.395
C12-N13,1.396
C12:C14,1.398
C14:C15,1.386
C15:C9,1.396

angle,value (degrees)
C1-C2-C3,110.4
C1-C2-C4,110.4
C3-C2-C4,110.2
C2-C4-C5,124.6
C4-C5-C6,125.1
C5-C6-C7,111.8
C5-C6-C9,115.2
C7-C6-C9,108.3
C6-C7-O8,125.1
C6-C9-C10,121.7
C6-C9-C15,120.2
C10-C9-C15,118.1
C9-C10-C11,121.3
C10-C11-C12,120.4

O=S(=O)([C@H]1CCCNCC1)[C@H]1CN[C@H]2CC[C@@H]12

bond,length (Å)
O1=S2,1.440
S2=O3,1.439
S2-C4,1.791
C4-C5,1.533
C5-C6,1.529
C6-C7,1.520
C7-N8,1.461
N8-C9,1.461
C9-C10,1.528
S2-C11,1.781
C11-C12,1.545
C12-N13,1.463
N13-C14,1.456
C14-C15,1.543
C15-C16,1.547
C16-C17,1.551
C10-C4,1.528
C17-C11,1.531
C17-C14,1.574

angle,value (degrees)
O1-S2-O3,118.8
O1-S2-C4,107.9
O1-S2-C11,108.5
O3-S2-C4,108.8
O3-S2-C11,107.3
C4-S2-C11,104.7
S2-C4-C5,107.9
S2-C4-C10,110.1
C5-C4-C10,115.2
C4-C5-C6,111.7
C5-C6-C7,115.3
C6-C7-N8,112.9
C7-N8-C9,112.6
N8-C9-C10,112.9

O=S(=O)([C@H]1CCCNCC1)[C@H]1CN[C@@H]2CC[C@@H]21

bond,length (Å)
O1=S2,1.439
S2=O3,1.439
S2-C4,1.793
C4-C5,1.534
C5-C6,1.529
C6-C7,1.520
C7-N8,1.461
N8-C9,1.460
C9-C10,1.527
S2-C11,1.777
C11-C12,1.551
C12-N13,1.462
N13-C14,1.462
C14-C15,1.537
C15-C16,1.550
C16-C17,1.552
C10-C4,1.529
C17-C11,1.529
C17-C14,1.558

angle,value (degrees)
O1-S2-O3,119.2
O1-S2-C4,107.8
O1-S2-C11,108.0
O3-S2-C4,108.5
O3-S2-C11,107.5
C4-S2-C11,105.0
S2-C4-C5,107.3
S2-C4-C10,110.4
C5-C4-C10,115.6
C4-C5-C6,111.9
C5-C6-C7,115.3
C6-C7-N8,112.9
C7-N8-C9,112.6
N8-C9-C10,112.9

CS[C@H]1C=C(Br)C1

bond,length (Å)
C1-S2,1.801
S2-C3,1.801
C3-C4,1.515
C4=C5,1.337
C5-Br6,1.867
C5-C7,1.505
C7-C3,1.567

angle,value (degrees)
C1-S2-C3,100.6
S2-C3-C4,118.4
S2-C3-C7,118.3
C4-C3-C7,87.2
C3-C4-C5,92.1
C4-C5-Br6,133.2
C4-C5-C7,96.6
Br6-C5-C7,130.2
C5-C7-C3,84.1